Calculated conformers (gas phase, atoms numbered as in the SMILES, hydrogens last, ±0.1 kcal/mol):

**COC(=O)N[C@@]12CCS[C@@H](NN)[C@H]1C[C@@H]2NC(=O)c1ccncn1**

| conformer | shape | energy above the lowest (kcal/mol) |
| --- | --- | --- |
| 1 | C1-O2-C3-O4 1°; O2-C3-N5-C6 -176°; C3-N5-C6-C7 69°; S9-C10-N11-N12 -161°; C10-N11-N12-H35 86°; N5 on C6 axial; C15 on C6 equatorial; N11 on C10 axial; C14 on C13 equatorial | 0.00 |
| 2 | C1-O2-C3-O4 1°; O2-C3-N5-C6 -174°; C3-N5-C6-C7 69°; S9-C10-N11-N12 -68°; C10-N11-N12-H35 166°; N5 on C6 axial; C15 on C6 equatorial; N11 on C10 axial; C14 on C13 equatorial | 1.39 |
| 3 | C1-O2-C3-O4 1°; O2-C3-N5-C6 -173°; C3-N5-C6-C7 69°; S9-C10-N11-N12 -69°; C10-N11-N12-H35 -94°; N5 on C6 axial; C15 on C6 equatorial; N11 on C10 axial; C14 on C13 equatorial | 2.31 |
| 4 | C1-O2-C3-O4 0°; O2-C3-N5-C6 6°; C3-N5-C6-C7 69°; S9-C10-N11-N12 -162°; C10-N11-N12-H35 85°; N5 on C6 axial; C15 on C6 equatorial; N11 on C10 axial; C14 on C13 equatorial; hydrogen bond N16-H···N24 2.13 Å | 2.87 |
| 5 | C1-O2-C3-O4 -4°; O2-C3-N5-C6 -21°; C3-N5-C6-C7 79°; S9-C10-N11-N12 -75°; C10-N11-N12-H35 80°; N5 on C6 axial; C15 on C6 equatorial; N11 on C10 axial; C14 on C13 equatorial | 3.23 |

**COC(=O)N[C@@H]1CC[C@@H]1C=O**

| conformer | shape | energy above the lowest (kcal/mol) |
| --- | --- | --- |
| 1 | C1-O2-C3-O4 0°; O2-C3-N5-C6 -179°; C3-N5-C6-C7 -123°; C8-C9-C10-O11 -90°; hydrogen bond N5-H···O11 2.21 Å | 0.00 |
| 2 | C1-O2-C3-O4 0°; O2-C3-N5-C6 -174°; C3-N5-C6-C7 -179°; C8-C9-C10-O11 -8° | 0.83 |
| 3 | C1-O2-C3-O4 -3°; O2-C3-N5-C6 -172°; C3-N5-C6-C7 170°; C8-C9-C10-O11 -23° | 1.32 |
| 4 | C1-O2-C3-O4 2°; O2-C3-N5-C6 172°; C3-N5-C6-C7 57°; C8-C9-C10-O11 -163° | 1.88 |

**COC(=O)N[C@@H]1CC[C@H]1C=O**

| conformer | shape | energy above the lowest (kcal/mol) |
| --- | --- | --- |
| 1 | C1-O2-C3-O4 0°; O2-C3-N5-C6 177°; C3-N5-C6-C7 57°; C8-C9-C10-O11 106° | 0.00 |
| 2 | C1-O2-C3-O4 1°; O2-C3-N5-C6 -173°; C3-N5-C6-C7 173°; C8-C9-C10-O11 9° | 0.35 |
| 3 | C1-O2-C3-O4 -2°; O2-C3-N5-C6 7°; C3-N5-C6-C7 178°; C8-C9-C10-O11 22° | 1.62 |

**COC(=O)N[C@@H]1CC[C@@H]2[C@](N)(OC[C@]2(Cl)OC(F)(F)F)O1**

| conformer | shape | energy above the lowest (kcal/mol) |
| --- | --- | --- |
| 1 | C1-O2-C3-O4 0°; O2-C3-N5-C6 -165°; C3-N5-C6-C7 -155°; C9-C10-N11-H32 -53°; C13-C14-O16-C17 75°; N5 on C6 equatorial; C14 on C9 equatorial; N11 on C10 axial; O12 on C10 equatorial; hydrogen bond N11-H···O16 2.29 Å | 0.00 |
| 2 | C1-O2-C3-O4 0°; O2-C3-N5-C6 -165°; C3-N5-C6-C7 -157°; C9-C10-N11-H32 -67°; C13-C14-O16-C17 45°; N5 on C6 equatorial; C14 on C9 equatorial; N11 on C10 axial; O12 on C10 equatorial | 0.24 |
| 3 | C1-O2-C3-O4 1°; O2-C3-N5-C6 -165°; C3-N5-C6-C7 -156°; C9-C10-N11-H32 174°; C13-C14-O16-C17 165°; N5 on C6 equatorial; C14 on C9 equatorial; N11 on C10 axial; O12 on C10 equatorial; hydrogen bond N11-H···O16 2.27 Å | 0.82 |
| 4 | C1-O2-C3-O4 1°; O2-C3-N5-C6 20°; C3-N5-C6-C7 -163°; C9-C10-N11-H32 177°; C13-C14-O16-C17 45°; N5 on C6 equatorial; C14 on C9 equatorial; N11 on C10 axial; O12 on C10 equatorial | 1.47 |
| 5 | C1-O2-C3-O4 -1°; O2-C3-N5-C6 163°; C3-N5-C6-C7 64°; C9-C10-N11-H32 -176°; C13-C14-O16-C17 45°; N5 on C6 equatorial; C14 on C9 equatorial; N11 on C10 axial; O12 on C10 equatorial; hydrogen bond N11-H···O16 2.28 Å | 2.14 |

**COC(=O)N[C@@H]1CCS1**

| conformer | shape | energy above the lowest (kcal/mol) |
| --- | --- | --- |
| 1 | C1-O2-C3-O4 0°; O2-C3-N5-C6 -170°; C3-N5-C6-C7 -148° | 0.00 |
| 2 | C1-O2-C3-O4 0°; O2-C3-N5-C6 14°; C3-N5-C6-C7 -163° | 1.35 |
| 3 | C1-O2-C3-O4 -1°; O2-C3-N5-C6 180°; C3-N5-C6-C7 -81° | 1.95 |
| 4 | C1-O2-C3-O4 2°; O2-C3-N5-C6 -4°; C3-N5-C6-C7 -78° | 3.21 |
| 5 | C1-O2-C3-O4 -3°; O2-C3-N5-C6 -18°; C3-N5-C6-C7 59° | 4.16 |

**COC(=O)NC[C@@H](C[C@@H]1NCCCO1)c1ccccn1**

| conformer | shape | energy above the lowest (kcal/mol) |
| --- | --- | --- |
| 1 | C1-O2-C3-O4 0°; O2-C3-N5-C6 16°; C3-N5-C6-C7 101°; N5-C6-C7-C8 -54°; C6-C7-C8-C9 -177°; C8 on C9 equatorial; hydrogen bond N5-H···N20 2.22 Å | 0.00 |
| 2 | C1-O2-C3-O4 2°; O2-C3-N5-C6 170°; C3-N5-C6-C7 -90°; N5-C6-C7-C8 -56°; C6-C7-C8-C9 -54°; C8 on C9 equatorial; hydrogen bond N5-H···O14 2.28 Å | 0.34 |
| 3 | C1-O2-C3-O4 2°; O2-C3-N5-C6 -12°; C3-N5-C6-C7 -73°; N5-C6-C7-C8 173°; C6-C7-C8-C9 -59°; C8 on C9 equatorial | 0.73 |
| 4 | C1-O2-C3-O4 0°; O2-C3-N5-C6 -174°; C3-N5-C6-C7 75°; N5-C6-C7-C8 63°; C6-C7-C8-C9 -180°; C8 on C9 equatorial | 1.07 |
| 5 | C1-O2-C3-O4 0°; O2-C3-N5-C6 169°; C3-N5-C6-C7 -76°; N5-C6-C7-C8 179°; C6-C7-C8-C9 -153°; C8 on C9 equatorial | 1.23 |